Bond lengths and angles (calculated, gas phase, atoms numbered as in the SMILES, hydrogens last)

O=[N+]([O-])/C=C/[C@H]1C[C@H]1CF

| bond | length (Å) |
| --- | --- |
| O1=N2 | 1.222 |
| N2-O3 | 1.226 |
| N2-C4 | 1.452 |
| C4=C5 | 1.331 |
| C5-C6 | 1.464 |
| C6-C7 | 1.517 |
| C7-C8 | 1.490 |
| C8-C9 | 1.502 |
| C9-F10 | 1.388 |
| C8-C6 | 1.516 |

| angle | value (degrees) |
| --- | --- |
| O1-N2-O3 | 124.9 |
| O1-N2-C4 | 119.4 |
| O3-N2-C4 | 115.7 |
| N2-C4-C5 | 120.7 |
| C4-C5-C6 | 122.3 |
| C5-C6-C7 | 119.4 |
| C5-C6-C8 | 120.8 |
| C7-C6-C8 | 58.9 |
| C6-C7-C8 | 60.5 |
| C7-C8-C9 | 121.1 |
| C7-C8-C6 | 60.6 |
| C9-C8-C6 | 122.7 |
| C8-C9-F10 | 111.2 |

O=[N+]([O-])/C=C\[C@H]1C[C@@H]1CF

| bond | length (Å) |
| --- | --- |
| O1=N2 | 1.225 |
| N2-O3 | 1.225 |
| N2-C4 | 1.449 |
| C4=C5 | 1.336 |
| C5-C6 | 1.462 |
| C6-C7 | 1.515 |
| C7-C8 | 1.488 |
| C8-C9 | 1.492 |
| C9-F10 | 1.389 |
| C8-C6 | 1.519 |

| angle | value (degrees) |
| --- | --- |
| O1-N2-O3 | 124.6 |
| O1-N2-C4 | 115.5 |
| O3-N2-C4 | 119.9 |
| N2-C4-C5 | 125.4 |
| C4-C5-C6 | 131.2 |
| C5-C6-C7 | 117.3 |
| C5-C6-C8 | 116.8 |
| C7-C6-C8 | 58.7 |
| C6-C7-C8 | 60.8 |
| C7-C8-C9 | 119.5 |
| C7-C8-C6 | 60.5 |
| C9-C8-C6 | 116.8 |
| C8-C9-F10 | 110.0 |

O=[N+]([O-])/C=C\[C@H]1C[C@@H]1Oc1ccccc1

| bond | length (Å) |
| --- | --- |
| O1=N2 | 1.226 |
| N2-O3 | 1.224 |
| N2-C4 | 1.449 |
| C4=C5 | 1.336 |
| C5-C6 | 1.460 |
| C6-C7 | 1.524 |
| C7-C8 | 1.475 |
| C8-O9 | 1.388 |
| O9-C10 | 1.372 |
| C10:C11 | 1.390 |
| C11:C12 | 1.395 |
| C12:C13 | 1.386 |
| C13:C14 | 1.394 |
| C14:C15 | 1.385 |
| C8-C6 | 1.519 |
| C15:C10 | 1.393 |

| angle | value (degrees) |
| --- | --- |
| O1-N2-O3 | 124.7 |
| O1-N2-C4 | 115.5 |
| O3-N2-C4 | 119.8 |
| N2-C4-C5 | 125.2 |
| C4-C5-C6 | 131.1 |
| C5-C6-C7 | 118.1 |
| C5-C6-C8 | 116.9 |
| C7-C6-C8 | 58.0 |
| C6-C7-C8 | 60.8 |
| C7-C8-O9 | 115.9 |
| C7-C8-C6 | 61.2 |
| O9-C8-C6 | 117.7 |
| C8-O9-C10 | 116.5 |
| O9-C10-C11 | 124.0 |

O=[N+]([O-])/C=C/[C@H]1C[C@@H]1[N+](=O)[O-]

| bond | length (Å) |
| --- | --- |
| O1=N2 | 1.222 |
| N2-O3 | 1.224 |
| N2-C4 | 1.454 |
| C4=C5 | 1.329 |
| C5-C6 | 1.466 |
| C6-C7 | 1.505 |
| C7-C8 | 1.490 |
| C8-N9 | 1.465 |
| N9=O10 | 1.222 |
| N9-O11 | 1.220 |
| C8-C6 | 1.511 |

| angle | value (degrees) |
| --- | --- |
| O1-N2-O3 | 125.3 |
| O1-N2-C4 | 119.0 |
| O3-N2-C4 | 115.7 |
| N2-C4-C5 | 120.2 |
| C4-C5-C6 | 123.0 |
| C5-C6-C7 | 119.7 |
| C5-C6-C8 | 117.5 |
| C7-C6-C8 | 59.2 |
| C6-C7-C8 | 60.6 |
| C7-C8-N9 | 117.6 |
| C7-C8-C6 | 60.2 |
| N9-C8-C6 | 116.2 |
| C8-N9-O10 | 117.8 |
| C8-N9-O11 | 116.5 |